Calculated positions (Å), molecules relaxed and distorted. Atoms in the order of the SMILES, hydrogens last

**C[S@](=O)[C@@H]1NC(=O)[C@H]1C(N)=O**

3.566 eV higher:
atom x y z
C1 -1.317 2.161 0.458
S2 0.309 2.209 0.328
O3 0.737 2.416 -0.994
C4 0.507 0.569 0.690
N5 1.835 -0.027 0.786
C6 1.729 -0.900 -0.134
O7 2.390 -1.836 -0.716
C8 0.102 -0.410 -0.449
C9 -0.987 -1.381 -0.411
N10 -0.640 -2.679 -0.953
O11 -1.952 -1.196 0.209
H12 -1.709 3.219 0.102
H13 -1.867 1.387 -0.070
H14 -1.819 2.194 1.446
H15 0.035 0.294 1.655
H16 2.692 0.076 1.385
H17 0.230 0.205 -1.248
H18 -1.145 -3.362 -0.796
H19 0.458 -2.853 -1.116

Relaxed:
atom x y z
C1 -1.416 2.259 0.451
S2 0.378 2.245 0.379
O3 0.768 2.388 -1.043
C4 0.514 0.470 0.765
N5 1.888 -0.012 0.786
C6 1.718 -0.919 -0.225
O7 2.410 -1.782 -0.694
C8 0.275 -0.444 -0.452
C9 -0.833 -1.461 -0.349
N10 -0.515 -2.666 -0.865
O11 -1.915 -1.178 0.135
H12 -1.725 3.231 0.076
H13 -1.819 1.456 -0.163
H14 -1.732 2.140 1.487
H15 -0.078 0.243 1.652
H16 2.659 0.163 1.407
H17 0.191 0.134 -1.376
H18 -1.200 -3.400 -0.827
H19 0.430 -2.867 -1.146

**CC#C[C@H]1C=C([S@](C)=O)C1**

0.326 eV higher:
atom x y z
C1 1.139 3.877 0.144
C2 0.843 2.554 0.640
C3 0.551 1.427 1.013
C4 0.197 0.078 1.479
C5 -1.134 -0.487 1.015
C6 -0.599 -1.503 0.370
S7 -1.377 -2.826 -0.455
C8 -0.723 -2.392 -2.109
O9 -2.797 -2.505 -0.532
C10 0.808 -1.067 0.700
H11 1.332 3.883 -0.932
H12 2.055 4.242 0.659
H13 0.358 4.574 0.395
H14 0.377 0.004 2.543
H15 -2.169 -0.166 1.211
H16 -1.089 -3.179 -2.780
H17 0.388 -2.481 -2.036
H18 -1.024 -1.452 -2.358
H19 1.431 -0.811 -0.197
H20 1.359 -1.804 1.319

Relaxed:
atom x y z
C1 1.155 3.881 0.150
C2 0.830 2.539 0.623
C3 0.556 1.433 1.021
C4 0.207 0.095 1.476
C5 -1.143 -0.452 1.026
C6 -0.592 -1.473 0.359
S7 -1.365 -2.823 -0.466
C8 -0.700 -2.436 -2.093
O9 -2.814 -2.528 -0.501
C10 0.842 -1.102 0.677
H11 1.339 3.878 -0.922
H12 2.045 4.262 0.648
H13 0.333 4.567 0.351
H14 0.369 0.002 2.551
H15 -2.159 -0.135 1.196
H16 -1.084 -3.188 -2.778
H17 0.387 -2.481 -2.055
H18 -1.045 -1.444 -2.375
H19 1.443 -0.784 -0.172
H20 1.397 -1.813 1.286

**CO/C(CO)=N/CC#N**

Relaxed:
atom x y z
C1 -1.653 1.906 0.278
O2 -1.533 0.482 0.307
C3 -0.293 -0.008 0.167
C4 -0.323 -1.518 0.169
O5 -1.326 -2.046 1.002
N6 0.695 0.774 0.013
C7 2.018 0.188 -0.130
C8 2.161 -0.585 -1.372
N9 2.228 -1.206 -2.344
H10 -2.709 2.107 0.407
H11 -1.294 2.293 -0.672
H12 -1.072 2.349 1.083
H13 -0.440 -1.846 -0.870
H14 0.628 -1.909 0.527
H15 -2.114 -1.513 0.875
H16 2.279 -0.463 0.708
H17 2.747 0.994 -0.151

0.398 eV higher:
atom x y z
C1 -1.675 1.921 0.300
O2 -1.521 0.484 0.319
C3 -0.283 0.029 0.198
C4 -0.360 -1.508 0.108
O5 -1.288 -2.030 1.005
N6 0.677 0.766 0.004
C7 2.022 0.163 -0.111
C8 2.152 -0.556 -1.363
N9 2.242 -1.185 -2.332
H10 -2.709 2.114 0.375
H11 -1.278 2.292 -0.673
H12 -1.092 2.341 1.070
H13 -0.479 -1.859 -0.879
H14 0.643 -1.869 0.514
H15 -2.095 -1.514 0.899
H16 2.262 -0.447 0.690
H17 2.788 0.959 -0.156